# Computed proton affinities (isolated molecules, 298.15 K, machine-learned potential, ±0.5 kcal/mol)

## C=CCC(C)C#N

ion formed: atom; proton affinity (kcal/mol)
- C=CCC(C)C#[NH+]: N; 193.8

## OCPCCl

- OC[PH2+]CCl: P; 205.6
- [OH2+]CPCCl: O; 191.0

## CN=C(Cc1ccc(N)cc1)c1ccco1

- C[NH+]=C(Cc1ccc(N)cc1)c1ccco1: N; 243.7
- CN=C(Cc1ccc([NH3+])cc1)c1ccco1: N; 214.7

## CC(=O)NC=C=Cc1ccccc1

- CC(=[OH+])NC=C=Cc1ccccc1: O; 216.2

## N#CC(O)CC(N)=O

- N#CC(O)CC(N)=[OH+]: O; 205.6
- [NH+]#CC(O)CC(N)=O: N; 193.5

## O=COC(F)(F)F

- [OH+]=COC(F)(F)F: O; 169.4

## C#CC1CCN(C#N)CC1

- C#CC1CCN(C#[NH+])CC1: N; 209.2
- C#CC1CC[NH+](C#N)CC1: N; 195.8

## Nc1cccnc1C(=O)O

- Nc1ccc[nH+]c1C(=O)O: N; 222.4
- [NH3+]c1cccnc1C(=O)O: N; 206.6
- Nc1cccnc1C(O)=[OH+]: O; 206.6